Electron affinities of radicals, calculated (gas phase, 298.15 K, from a machine-learned potential, ±0.6 kcal/mol)

radical,anion,electron affinity (kcal/mol)
C=CC1=Cc2cccc(SC)c2[N]1,C=Cc1cc2cccc(SC)c2[n-]1,62.6